Calculated bonds broken and formed (isolated molecules, 298.15 K, bond dissociation enthalpies in kJ/mol, from a machine-learned potential, ±2 kJ/mol)

O=CCNC(=O)NC[N+](=O)[O-] + N -> NC[N+](=O)[O-] + NC(=O)NCC=O
Broken: C-N in O=CCNC(=O)NC[N+](=O)[O-] 392, N-H in N 449
Formed: C-N in NC[N+](=O)[O-] 372, N-H in NC(=O)NCC=O 454
ΔH = 841 - 826 = 15 kJ/mol